Computed reaction enthalpies from bond strengths (isolated molecules, 298.15 K, bond dissociation enthalpies in kJ/mol, ±2 kJ/mol)

COCCOCOCC(F)F + [H][H] (hydrogen) -> COCOCC(F)F + COC (dimethyl ether); broken C-C in COCCOCOCC(F)F 350.5, H-H in [H][H] (hydrogen) 435.4; formed C-H in COCOCC(F)F 407.5, C-H in COC (dimethyl ether) 402.0; ΔH 785.9 - 809.5 = -23.6 kJ/mol